# Electron affinities of radicals (calculated, gas phase, 298.15 K, machine-learned potential, ±0.02 eV)

radical: anion | electron affinity (eV)
- COC(=O)[CH]OCC(=O)OC: COC(=O)[CH-]OCC(=O)OC | 1.449